Conformers, calculated (gas phase, atoms numbered as in the SMILES, hydrogens last, ±0.1 kcal/mol):

CC(=O)c1c[nH]c([C@@](/C=N\O)(Oc2nnc(N)s2)SC/C=N/O)c1:

conformer: shape | ΔE (kcal/mol)
1: C1-C2-C4-C5 -1°; N6-C7-C8-C9 -178°; C7-C8-C9-N10 -68°; C9-N10-O11-H31 179°; C7-C8-O12-C13 79°; hydrogen bond N6-H···N14 1.96 Å | 0.00
2: C1-C2-C4-C5 1°; N6-C7-C8-C9 179°; C7-C8-C9-N10 153°; C9-N10-O11-H31 -176°; C7-C8-O12-C13 -70° | 1.08
3: C1-C2-C4-C5 0°; N6-C7-C8-C9 47°; C7-C8-C9-N10 51°; C9-N10-O11-H31 180°; C7-C8-O12-C13 -178° | 1.15
4: C1-C2-C4-C5 179°; N6-C7-C8-C9 175°; C7-C8-C9-N10 73°; C9-N10-O11-H31 -179°; C7-C8-O12-C13 71°; hydrogen bond N6-H···N14 1.97 Å | 1.29
5: C1-C2-C4-C5 1°; N6-C7-C8-C9 175°; C7-C8-C9-N10 152°; C9-N10-O11-H31 -175°; C7-C8-O12-C13 -70° | 2.32

CC(=O)c1c[nH]c([C@@](/C=N\O)(Oc2nnc(N)s2)SC/C=N\O)c1:

1: C1-C2-C4-C5 -23°; N6-C7-C8-C9 42°; C7-C8-C9-N10 52°; C9-N10-O11-H31 -180°; C7-C8-O12-C13 -175°; hydrogen bond O23-H···O3 2.03 Å | 0.00
2: C1-C2-C4-C5 1°; N6-C7-C8-C9 -32°; C7-C8-C9-N10 -53°; C9-N10-O11-H31 -178°; C7-C8-O12-C13 -64°; hydrogen bond N6-H···N14 2.26 Å | 1.21
3: C1-C2-C4-C5 1°; N6-C7-C8-C9 -92°; C7-C8-C9-N10 70°; C9-N10-O11-H31 180°; C7-C8-O12-C13 -173° | 2.09

CC(=O)c1c[nH]c(C(F)(F)F)c1CNc1cccc(C=O)c1:

1: C1-C2-C4-C5 7°; N6-C7-C8-F9 120°; C7-C12-C13-N14 -131°; C12-C13-N14-C15 57°; C13-N14-C15-C16 -154°; hydrogen bond N14-H···O3 2.05 Å | 0.00
2: C1-C2-C4-C5 -9°; N6-C7-C8-F9 -11°; C7-C12-C13-N14 128°; C12-C13-N14-C15 -54°; C13-N14-C15-C16 -37°; hydrogen bond N14-H···O3 2.06 Å | 0.19
3: C1-C2-C4-C5 8°; N6-C7-C8-F9 -119°; C7-C12-C13-N14 118°; C12-C13-N14-C15 -174°; C13-N14-C15-C16 -163°; hydrogen bond N14-H···O3 2.08 Å | 1.76
4: C1-C2-C4-C5 6°; N6-C7-C8-F9 124°; C7-C12-C13-N14 115°; C12-C13-N14-C15 -162°; C13-N14-C15-C16 35°; hydrogen bond N14-H···O3 2.11 Å | 2.39
5: C1-C2-C4-C5 -177°; N6-C7-C8-F9 -9°; C7-C12-C13-N14 -102°; C12-C13-N14-C15 177°; C13-N14-C15-C16 -164° | 2.92

CC(=O)c1c[nH]c(OC(=O)n2cccc2C(F)(F)F)c1:

1: C1-C2-C4-C5 0°; N6-C7-O8-C9 -1°; C7-O8-C9-O10 0°; O8-C9-N11-C12 1°; C14-C15-C16-F17 -119°; hydrogen bond N6-H···O10 2.03 Å | 0.00
2: C1-C2-C4-C5 0°; N6-C7-O8-C9 1°; C7-O8-C9-O10 0°; O8-C9-N11-C12 179°; C14-C15-C16-F17 0°; hydrogen bond N6-H···O10 2.04 Å | 0.03
3: C1-C2-C4-C5 -180°; N6-C7-O8-C9 180°; C7-O8-C9-O10 0°; O8-C9-N11-C12 -180°; C14-C15-C16-F17 0° | 0.30
4: C1-C2-C4-C5 180°; N6-C7-O8-C9 0°; C7-O8-C9-O10 0°; O8-C9-N11-C12 0°; C14-C15-C16-F17 -119°; hydrogen bond N6-H···O10 2.03 Å | 0.49
5: C1-C2-C4-C5 0°; N6-C7-O8-C9 -180°; C7-O8-C9-O10 0°; O8-C9-N11-C12 179°; C14-C15-C16-F17 0° | 0.63